**Computed reaction energies (isolated molecules, 298.15 K, ±0.7 kcal/mol)**

reaction,type,heat of reaction (kcal/mol)
Oc1ccc(-c2ccccc2)nn1 + ClCl ⇌ Oc1ccc(-c2ccccc2Cl)nn1 + Cl,chlorination of the aromatic ring,-27.6
Oc1ccc(-c2ccccc2)nn1 + O[N+](=O)[O-] ⇌ O=[N+]([O-])c1cc(O)nnc1-c1ccccc1 + O,nitration of the aromatic ring with nitric acid,-21.3
CC(=O)NC=CCl + C ⇌ CC + O=CNC=CCl,exchange of groups with methane,9.3
CC(=O)NC=CCl + ClCl ⇌ O=C(CCl)NC=CCl + Cl,chlorination of a saturated carbon,-26.1